## Calculated bond strengths of COC(=O)CNS(=O)(=O)c1cccc(F)c1 (gas phase, 298.15 K, machine-learned potential, ±3 kJ/mol)

bond,radicals formed,bond dissociation enthalpy (kJ/mol)
N-S,COC(=O)C[NH] + O=[S](=O)c1cccc(F)c1,315
C-S,COC(=O)CN[S](=O)=O + Fc1c[c]ccc1,357
C-N,[CH2]C(=O)OC + [NH]S(=O)(=O)c1cccc(F)c1,362
C-H,COC(=O)[CH]NS(=O)(=O)c1cccc(F)c1 + [H] (hydrogen atom),363
C-C,CO[C]=O + [CH2]NS(=O)(=O)c1cccc(F)c1,375
C-O,[CH3] (methyl radical) + [O]C(=O)CNS(=O)(=O)c1cccc(F)c1,379
C-H,[CH2]OC(=O)CNS(=O)(=O)c1cccc(F)c1 + [H] (hydrogen atom),420
C-O,C[O] (methoxy radical) + O=[C]CNS(=O)(=O)c1cccc(F)c1,428
N-H,COC(=O)C[N]S(=O)(=O)c1cccc(F)c1 + [H] (hydrogen atom),445
C-H,COC(=O)CNS(=O)(=O)c1c[c]cc(F)c1 + [H] (hydrogen atom),475
C-H,COC(=O)CNS(=O)(=O)c1cc[c]c(F)c1 + [H] (hydrogen atom),483
C-H,COC(=O)CNS(=O)(=O)c1[c]ccc(F)c1 + [H] (hydrogen atom),484
C-H,COC(=O)CNS(=O)(=O)c1[c]c(F)ccc1 + [H] (hydrogen atom),489
C-F,COC(=O)CNS(=O)(=O)c1c[c]ccc1 + [F] (fluorine atom),528